**Proton affinities of COc1cnsc1C(N)=O, computed (gas phase, 298.15 K, machine-learned potential, ±0.5 kcal/mol)**

ion formed: atom | proton affinity (kcal/mol)
COc1cnsc1C(N)=[OH+]: O | 213.2
COc1c[nH+]sc1C(N)=O: N | 211.6